## Calculated conformers (isolated molecules, atoms numbered as in the SMILES, hydrogens last, ±0.1 kcal/mol)

### COC(=O)C[C@H]([SiH3])OC(C)=O

conformer,shape,ΔE (kcal/mol)
1,C1-O2-C3-O4 1°; O2-C3-C5-C6 -163°; C3-C5-C6-Si7 -174°; C5-C6-O8-C9 -148°; C6-O8-C9-C10 176°,0.00
2,C1-O2-C3-O4 -3°; O2-C3-C5-C6 -73°; C3-C5-C6-Si7 64°; C5-C6-O8-C9 -77°; C6-O8-C9-C10 175°,0.13
3,C1-O2-C3-O4 0°; O2-C3-C5-C6 45°; C3-C5-C6-Si7 177°; C5-C6-O8-C9 -150°; C6-O8-C9-C10 179°,0.53
4,C1-O2-C3-O4 -1°; O2-C3-C5-C6 172°; C3-C5-C6-Si7 -73°; C5-C6-O8-C9 -80°; C6-O8-C9-C10 -179°,0.54

### CO[C@H](CB(O)O)OC(C)=O

conformer,shape,ΔE (kcal/mol)
1,C1-O2-C3-C4 59°; O2-C3-C4-B5 52°; C3-C4-B5-O6 -19°; C4-B5-O6-H18 -1°; C4-B5-O7-H19 179°; hydrogen bond O6-H···O2 1.98 Å,0.00
2,C1-O2-C3-C4 -170°; O2-C3-C4-B5 -173°; C3-C4-B5-O6 -133°; C4-B5-O6-H18 -178°; C4-B5-O7-H19 -3°,0.48
3,C1-O2-C3-C4 -172°; O2-C3-C4-B5 174°; C3-C4-B5-O6 -82°; C4-B5-O6-H18 174°; C4-B5-O7-H19 -178°,3.48
4,C1-O2-C3-C4 52°; O2-C3-C4-B5 172°; C3-C4-B5-O6 157°; C4-B5-O6-H18 177°; C4-B5-O7-H19 -179°,5.62